**Reaction enthalpies from bond strengths (computed, gas phase, 298.15 K, bond dissociation enthalpies in kJ/mol, ±2 kJ/mol)**

CC#CCOP(=O)(O)OC + water, O → CC#CO + COP(=O)(O)OC; broken C-C in CC#CCOP(=O)(O)OC 510.0, O-H in water, O 496.4; formed C-O in CC#CO 504.0, C-H in COP(=O)(O)OC 418.6; ΔH 1006.4 - 922.6 = 83.8 kJ/mol

CN(CF)C(=O)CBr + hydrogen chloride, Cl → FCCl + CNC(=O)CBr; broken C-N in CN(CF)C(=O)CBr 399.2, Cl-H in hydrogen chloride, Cl 431.1; formed C-Cl in FCCl 355.1, N-H in CNC(=O)CBr 455.6; ΔH 830.3 - 810.7 = 19.6 kJ/mol

FC(Cc1ccccc1)Cc1ccccc1 + hydrogen fluoride, F → FCC(F)Cc1ccccc1 + benzene, c1ccccc1; broken C-C in FC(Cc1ccccc1)Cc1ccccc1 436.6, F-H in hydrogen fluoride, F 570.3; formed C-F in FCC(F)Cc1ccccc1 471.8, C-H in benzene, c1ccccc1 471.0; ΔH 1006.9 - 942.8 = 64.1 kJ/mol

CSCC(N)C#N + ammonia, N → N#CN + CSCCN; broken C-C in CSCC(N)C#N 460.4, N-H in ammonia, N 448.6; formed C-N in N#CN 489.3, C-H in CSCCN 376.8; ΔH 909.0 - 866.1 = 42.9 kJ/mol

C=Cc1nc(O)co1 + hydrogen chloride, Cl → C=Cc1nc(Cl)co1 + water, O; broken C-O in C=Cc1nc(O)co1 493.4, Cl-H in hydrogen chloride, Cl 431.1; formed C-Cl in C=Cc1nc(Cl)co1 419.3, O-H in water, O 496.4; ΔH 924.5 - 915.7 = 8.8 kJ/mol